Conformers (calculated, gas phase, atoms numbered as in the SMILES, hydrogens last, from a machine-learned potential, ±0.4 kJ/mol)

NC(=O)[C@@]1(Cl)CCCOC1

conformer: shape | relative energy (kJ/mol)
1: H11-N1-C2-O3 179°; N1-C2-C4-Cl5 2°; C2 on C4 equatorial; Cl5 on C4 axial | 0.0
2: H11-N1-C2-O3 10°; N1-C2-C4-Cl5 56°; C2 on C4 axial; Cl5 on C4 equatorial | 4.7
3: H11-N1-C2-O3 -159°; N1-C2-C4-Cl5 125°; C2 on C4 axial; Cl5 on C4 equatorial; hydrogen bond N1-H···O9 2.07 Å | 4.8
4: H11-N1-C2-O3 -14°; N1-C2-C4-Cl5 -71°; C2 on C4 axial; Cl5 on C4 equatorial | 12.4

FC(F)(F)C=C=Cc1cccs1

1: F1-C2-C5-C6 121°; C6-C7-C8-C9 -177° | 0.0
2: F1-C2-C5-C6 2°; C6-C7-C8-C9 -3° | 3.3

C=C[C@@H](S/C=C/OC(F)(F)F)c1cccs1

1: C1-C2-C3-S4 118°; C2-C3-S4-C5 71°; C3-S4-C5-C6 -121°; C5-C6-O7-C8 -163°; C6-O7-C8-F9 60° | 0.0
2: C1-C2-C3-S4 111°; C2-C3-S4-C5 -60°; C3-S4-C5-C6 -126°; C5-C6-O7-C8 -163°; C6-O7-C8-F9 60° | 0.3
3: C1-C2-C3-S4 109°; C2-C3-S4-C5 170°; C3-S4-C5-C6 123°; C5-C6-O7-C8 164°; C6-O7-C8-F9 -180° | 0.4
4: C1-C2-C3-S4 110°; C2-C3-S4-C5 -64°; C3-S4-C5-C6 117°; C5-C6-O7-C8 179°; C6-O7-C8-F9 -180° | 2.1
5: C1-C2-C3-S4 107°; C2-C3-S4-C5 169°; C3-S4-C5-C6 122°; C5-C6-O7-C8 5°; C6-O7-C8-F9 58° | 4.0

ON/C(=C/B(O)O)c1cnnc(OCc2nnns2)n1

1: H21-O1-N2-C3 54°; O1-N2-C3-C4 17°; C3-C4-B5-O6 -172°; C4-B5-O6-H24 4°; C4-B5-O7-H25 179° | 0.0
2: H21-O1-N2-C3 -118°; O1-N2-C3-C4 21°; C3-C4-B5-O6 -10°; C4-B5-O6-H24 -178°; C4-B5-O7-H25 -3° | 3.0
3: H21-O1-N2-C3 120°; O1-N2-C3-C4 -21°; C3-C4-B5-O6 -9°; C4-B5-O6-H24 -179°; C4-B5-O7-H25 177° | 8.7
4: H21-O1-N2-C3 125°; O1-N2-C3-C4 -20°; C3-C4-B5-O6 -8°; C4-B5-O6-H24 -178°; C4-B5-O7-H25 177° | 10.9
5: H21-O1-N2-C3 120°; O1-N2-C3-C4 -22°; C3-C4-B5-O6 174°; C4-B5-O6-H24 177°; C4-B5-O7-H25 -179° | 15.9

O=C(c1ccccn1)[C@@H]1CNc2ccccc21

1: O1-C2-C3-C4 12°; O1-C2-C9-C10 10° | 0.0
2: O1-C2-C3-C4 5°; O1-C2-C9-C10 17° | 0.2
3: O1-C2-C3-C4 -3°; O1-C2-C9-C10 110° | 4.8
4: O1-C2-C3-C4 -9°; O1-C2-C9-C10 -123° | 7.9

COc1ccc(COCOC[SiH3])cc1

1: C1-O2-C3-C4 -180°; C5-C6-C7-O8 68°; C6-C7-O8-C9 94°; C7-O8-C9-O10 -64°; O8-C9-O10-C11 -64° | 0.0
2: C1-O2-C3-C4 179°; C5-C6-C7-O8 66°; C6-C7-O8-C9 180°; C7-O8-C9-O10 -66°; O8-C9-O10-C11 -64° | 3.7
3: C1-O2-C3-C4 -1°; C5-C6-C7-O8 -18°; C6-C7-O8-C9 179°; C7-O8-C9-O10 67°; O8-C9-O10-C11 65° | 4.7
4: C1-O2-C3-C4 180°; C5-C6-C7-O8 62°; C6-C7-O8-C9 64°; C7-O8-C9-O10 64°; O8-C9-O10-C11 67° | 6.2
5: C1-O2-C3-C4 180°; C5-C6-C7-O8 72°; C6-C7-O8-C9 179°; C7-O8-C9-O10 -66°; O8-C9-O10-C11 -67° | 9.9